A relaxed molecule: calculated positions (Å); atoms in the order of the SMILES, hydrogens last

21
C6H10N2O3
C -3.128 0.575 -0.751
C -1.742 1.076 -0.436
O -1.395 2.219 -0.661
N -0.908 0.164 0.151
C 0.449 0.477 0.456
C 1.112 -0.203 1.668
C 2.385 -0.405 0.813
C 1.584 -0.084 -0.462
N 1.113 -1.297 -1.175
O 1.097 -1.267 -2.394
O 0.715 -2.236 -0.492
H -3.362 0.835 -1.780
H -3.836 1.091 -0.105
H -3.234 -0.498 -0.612
H -1.204 -0.794 0.229
H 0.536 1.561 0.478
H 1.199 0.398 2.569
H 0.636 -1.151 1.901
H 3.137 0.361 0.983
H 2.846 -1.387 0.842
H 2.002 0.567 -1.219

Bonds of each atom but hydrogen, with their lengths:
C1: C2 1.507, H12 1.087, H13 1.089, H14 1.087
C2: C1 1.507, O3 1.216, N4 1.368
O3: C2 1.216
N4: C2 1.368, C5 1.426, H15 1.006
C5: N4 1.426, C6 1.540, C8 1.564, H16 1.088
C6: C5 1.540, C7 1.547, H17 1.087, H18 1.086
C7: C6 1.547, C8 1.540, H19 1.087, H20 1.085
C8: C5 1.564, C7 1.540, N9 1.484, H21 1.082
N9: C8 1.484, O10 1.219, O11 1.227
O10: N9 1.219
O11: N9 1.227

Double bonds: C2=O3, N9=O10

SMILES: CC(=O)N[C@H]1CC[C@H]1[N+](=O)[O-]